# Calculated tautomers (gas phase, 298.15 K, ±0.4 kcal/mol)

| tautomer A | tautomer B | ΔH (A to B) (kcal/mol) | ΔG (A to B) (kcal/mol) |
| --- | --- | --- | --- |
| O=C(O)c1cccnc1Cc1ccccc1 | O=C(O)C1=CC=CNC1=Cc1ccccc1 | 17.3 | 16.8 |
| O=C(O)c1cccnc1Cc1ccccc1 | OC(O)=c1cccnc1=Cc1ccccc1 | 39.2 | 39.1 |
| O=C(O)c1cccnc1Cc1ccccc1 | O=C(O)C1C=CC=NC1=Cc1ccccc1 | 29.4 | 28.7 |
| O=Cc1ncccc1O | O=C1C=CC=NC1=CO | 18.6 | 18.0 |
| O=Cc1ncccc1O | O=CC1=NC=CCC1=O | 33.2 | 31.6 |
| O=Cc1ncccc1O | O=CC1N=CC=CC1=O | 30.9 | 29.5 |
| O=Cc1ncccc1S | O=CC1N=CC=CC1=S | 31.4 | 30.5 |
| O=Cc1ncccc1S | OC=C1N=CC=CC1=S | 9.3 | 10.1 |
| O=Cc1ncccc1S | O=CC1=NC=CCC1=S | 34.0 | 33.3 |
| O=P(O)(O)c1ncccc1S | O=P(O)(O)C1=NC=CCC1=S | 31.6 | 31.0 |